Conformers of C(#C[C@@]12CCCCC[C@@H]1NCC2)c1cccnc1, computed (isolated molecules, atoms numbered as in the SMILES, hydrogens last, from a machine-learned potential, ±0.1 kcal/mol):

conformer	shape	relative energy (kcal/mol)
1	differs in other angles	0.00
2	differs in other angles	1.20
3	differs in other angles	1.27
4	differs in other angles	1.87
5	differs in other angles	4.67